# Conformers of CC(=O)N[C@H]1OC[C@H](S[C@H]2CCO[C@H](F)N2)[C@H]1[N+](=O)[O-], computed (isolated molecules, atoms numbered as in the SMILES, hydrogens last, machine-learned potential, ±0.4 kJ/mol)

conformer: shape | relative energy (kJ/mol)
1: C1-C2-N4-C5 -170°; C2-N4-C5-O6 107°; C7-C8-S9-C10 163°; C8-S9-C10-C11 94°; C8-C17-N18-O19 -127°; S9 on C10 equatorial; F15 on C14 axial | 0.00
2: C1-C2-N4-C5 -175°; C2-N4-C5-O6 111°; C7-C8-S9-C10 163°; C8-S9-C10-C11 94°; C8-C17-N18-O19 54°; S9 on C10 equatorial; F15 on C14 axial | 0.36
3: C1-C2-N4-C5 -174°; C2-N4-C5-O6 115°; C7-C8-S9-C10 -48°; C8-S9-C10-C11 -51°; C8-C17-N18-O19 49°; S9 on C10 equatorial; F15 on C14 axial | 6.34
4: C1-C2-N4-C5 11°; C2-N4-C5-O6 72°; C7-C8-S9-C10 96°; C8-S9-C10-C11 -66°; C8-C17-N18-O19 -153°; S9 on C10 equatorial; F15 on C14 axial | 8.84
5: C1-C2-N4-C5 -171°; C2-N4-C5-O6 106°; C7-C8-S9-C10 87°; C8-S9-C10-C11 178°; C8-C17-N18-O19 50°; S9 on C10 axial; F15 on C14 equatorial | 14.19